**Computed geometry and vibrations (gas phase, Å, at the energy minimum)**

F/C=C/C=C\C=C\C1CCC1, C10H13F:

Vibrational wavenumbers, cm⁻¹: 32, 56, 92, 113, 127, 174, 210, 239, 263, 374, 374, 438, 516, 519, 632, 674, 768, 790, 803, 840, 862, 914, 927, 938, 950, 974, 993, 1007, 1038, 1039, 1108, 1145, 1161, 1201, 1204, 1231, 1256, 1257, 1263, 1264, 1270, 1283, 1299, 1330, 1346, 1374, 1459, 1482, 1492, 1517, 1630, 1692, 1704, 3053, 3055, 3061, 3069, 3116, 3120, 3120, 3135, 3151, 3158, 3172, 3202, 3214
Zero-point energy: 5.534 eV
Entropy at 298.15 K (vibrations below 60 cm^-1 counted as 60): 445.8 J/(mol K)
Rotational constants (GHz): 3.255, 0.297, 0.284

24
F/C=C/C=C\C=C\C1CCC1
F -4.37 -3.30 -1.97
C -3.22 -2.90 -2.53
C -2.36 -2.12 -1.89
C -1.12 -1.69 -2.51
C -0.18 -0.91 -1.93
C -0.22 -0.36 -0.59
C 0.76 0.40 -0.09
C 0.77 0.98 1.28
C 2.00 0.74 2.19
C 1.83 2.17 2.73
C 1.03 2.50 1.45
H -3.10 -3.28 -3.54
H -2.61 -1.82 -0.88
H -0.95 -2.03 -3.52
H 0.69 -0.66 -2.52
H -1.08 -0.58 0.03
H 1.62 0.63 -0.71
H -0.14 0.70 1.81
H 1.96 -0.09 2.88
H 2.91 0.65 1.58
H 1.19 2.19 3.61
H 2.73 2.75 2.93
H 0.17 3.16 1.52
H 1.69 2.86 0.66

C[N+](C)([O-])CCCC(=O)O, C6H13NO3:

Vibrational wavenumbers, cm⁻¹: 38, 92, 169, 194, 207, 247, 289, 312, 354, 384, 421, 462, 472, 501, 564, 614, 721, 771, 814, 876, 892, 960, 982, 986, 1039, 1066, 1103, 1121, 1134, 1180, 1192, 1244, 1281, 1302, 1304, 1349, 1382, 1393, 1423, 1430, 1461, 1472, 1482, 1489, 1494, 1500, 1501, 1508, 1523, 1811, 2934, 3046, 3057, 3060, 3069, 3081, 3091, 3129, 3144, 3162, 3169, 3189, 3198
Zero-point energy: 5.445 eV
Entropy at 298.15 K (vibrations below 60 cm^-1 counted as 60): 410.4 J/(mol K)
Rotational constants (GHz): 2.537, 0.852, 0.764

23
C[N+](C)([O-])CCCC(=O)O
C 0.92 0.17 -1.88
N -0.14 -0.42 -1.02
C -0.68 -1.64 -1.67
O -1.16 0.50 -0.91
C 0.41 -0.80 0.32
C 1.05 0.33 1.12
C 0.14 1.50 1.52
C -1.10 1.02 2.26
O -1.17 1.02 3.47
O -2.08 0.55 1.50
H 0.47 0.36 -2.85
H 1.76 -0.51 -1.97
H 1.22 1.11 -1.44
H 0.12 -2.37 -1.82
H -1.45 -2.03 -1.02
H -1.11 -1.33 -2.61
H 1.15 -1.58 0.15
H -0.43 -1.22 0.86
H 1.92 0.72 0.59
H 1.43 -0.14 2.03
H 0.69 2.14 2.21
H -0.16 2.07 0.65
H -1.79 0.56 0.53

C#CC[C@@H](Br)CC=O, C6H7BrO:

Vibrational wavenumbers, cm⁻¹: 48, 89, 126, 176, 183, 234, 268, 349, 360, 541, 606, 643, 664, 743, 761, 857, 914, 960, 984, 1076, 1135, 1198, 1221, 1264, 1334, 1358, 1399, 1419, 1454, 1478, 1776, 2179, 2942, 3043, 3059, 3084, 3108, 3131, 3465
Zero-point energy: 3.077 eV
Entropy at 298.15 K (vibrations below 60 cm^-1 counted as 60): 401.8 J/(mol K)
Rotational constants (GHz): 1.732, 0.960, 0.710

15
C#CC[C@@H](Br)CC=O
C 1.22 0.39 -2.46
C 1.09 0.67 -1.30
C 0.91 0.98 0.12
C -0.51 0.74 0.62
Br -1.73 2.04 -0.17
C -1.04 -0.65 0.32
C -0.32 -1.74 1.08
O 0.52 -1.54 1.92
H 1.35 0.16 -3.49
H 1.18 2.02 0.31
H 1.57 0.35 0.72
H -0.55 0.93 1.69
H -2.10 -0.73 0.58
H -0.97 -0.87 -0.75
H -0.62 -2.77 0.82

C=CC/C(S)=N\C, C5H9NS:

Vibrational wavenumbers, cm⁻¹: 49, 89, 126, 163, 247, 285, 342, 348, 449, 463, 554, 614, 768, 862, 918, 942, 950, 1017, 1044, 1075, 1122, 1131, 1166, 1248, 1326, 1361, 1440, 1454, 1480, 1495, 1518, 1691, 1697, 2709, 3029, 3041, 3077, 3106, 3110, 3146, 3159, 3241
Zero-point energy: 3.537 eV
Entropy at 298.15 K (vibrations below 60 cm^-1 counted as 60): 383.5 J/(mol K)
Rotational constants (GHz): 2.507, 1.824, 1.290

16
C=CC/C(S)=N\C
C -0.12 1.73 -1.01
C -0.69 0.60 -1.42
C -0.94 -0.61 -0.58
C -0.55 -0.44 0.87
S -1.94 -0.07 1.91
N 0.61 -0.51 1.39
C 1.76 -0.79 0.54
H 0.02 2.56 -1.69
H 0.22 1.86 0.01
H -1.02 0.52 -2.45
H -0.40 -1.47 -1.00
H -2.00 -0.87 -0.63
H -1.21 0.06 3.02
H 2.49 -0.00 0.70
H 1.54 -0.85 -0.53
H 2.21 -1.72 0.87